Bonds broken and formed, calculated (gas phase, 298.15 K, bond dissociation enthalpies in kcal/mol, from a machine-learned potential, ±0.4 kcal/mol):

C=CC(=O)CF + C -> C=CC(C)=O + CF: ΔH 1.6 kcal/mol
  broken: C-C in C=CC(=O)CF 82.4, C-H in C 104.7
  formed: C-C in C=CC(C)=O 84.5, C-H in CF 101.0

N#CC=CCl + O -> N#CC=C(O)Cl + [H][H]: ΔH 12.7 kcal/mol
  broken: C-H in N#CC=CCl 110.0, O-H in O 118.6
  formed: C-O in N#CC=C(O)Cl 111.8, H-H in [H][H] 104.1